Vibrations (calculated, gas phase, harmonic):

CC(C)(C)C1CCN(C2CC2)CC1, C12H23N

Vibrational wavenumbers, cm⁻¹: 28, 55, 96, 149, 165, 208, 243, 247, 254, 257, 272, 319, 339, 346, 391, 430, 438, 457, 473, 500, 505, 571, 757, 778, 805, 823, 839, 854, 899, 938, 946, 950, 956, 965, 985, 1007, 1016, 1034, 1048, 1052, 1073, 1074, 1079, 1133, 1139, 1142, 1187, 1201, 1205, 1214, 1226, 1243, 1266, 1286, 1292, 1296, 1327, 1336, 1346, 1380, 1386, 1400, 1402, 1404, 1410, 1429, 1430, 1459, 1478, 1488, 1491, 1493, 1497, 1499, 1510, 1514, 1514, 1517, 1528, 2902, 2907, 2972, 3024, 3027, 3033, 3040, 3044, 3052, 3076, 3078, 3092, 3094, 3094, 3099, 3105, 3114, 3117, 3118, 3148, 3153, 3237, 3249
Zero-point energy: 9.080 eV
Entropy at 298.15 K (vibrations below 60 cm^-1 counted as 60): 478.5 J/(mol K)
Rotational constants (GHz): 2.007, 0.378, 0.355

CC(C)(C)C1CCN([N+](=O)[O-])CC1, C9H18N2O2

Vibrational wavenumbers, cm⁻¹: 27, 56, 87, 155, 168, 197, 250, 259, 274, 288, 333, 338, 382, 398, 438, 441, 455, 457, 509, 566, 612, 623, 767, 788, 812, 830, 860, 942, 943, 952, 955, 958, 971, 980, 1031, 1045, 1056, 1061, 1125, 1139, 1177, 1222, 1233, 1263, 1282, 1294, 1306, 1322, 1340, 1342, 1372, 1380, 1385, 1397, 1402, 1406, 1414, 1432, 1481, 1485, 1490, 1492, 1496, 1498, 1504, 1516, 1518, 1528, 1607, 2968, 3025, 3028, 3035, 3044, 3048, 3064, 3070, 3097, 3099, 3101, 3102, 3108, 3116, 3117, 3118, 3164, 3166
Zero-point energy: 7.475 eV
Entropy at 298.15 K (vibrations below 60 cm^-1 counted as 60): 466.9 J/(mol K)
Rotational constants (GHz): 1.535, 0.482, 0.461